**Cactus cut from zinc sulfide, Zn10S10, heated, 1.5 ps at each temperature, computed**

| temperature (K) | bonds left from before heating | pieces | outcome |
| --- | --- | --- | --- |
| 300 | 100% | 1 | bends but holds |
| 700 | 93% | 1 | bends but holds |
| 1100 | 85% | 1 | bends but holds |
| 1600 | 85% | 1 | bends but holds |
| 2200 | 56% | 1 | loses its order |

Relaxed (Å):
Zn -3.25 0.04 5.73
Zn -5.78 0.04 5.78
Zn -1.25 -0.03 2.84
Zn -1.11 0.04 8.54
S -1.67 -0.60 0.77
S -2.04 -1.33 6.97
S -2.07 1.38 4.44
S -1.42 0.59 10.62
Zn 0.42 -0.32 0.41
Zn -0.51 0.01 5.67
Zn 0.69 0.32 10.88
S 0.76 -0.94 3.92
S 2.76 -0.20 10.72
S 2.49 0.22 0.47
S 0.86 0.94 7.36
Zn 2.29 0.34 2.63
Zn 2.44 -0.35 8.57
S 3.39 -1.59 6.85
S 3.37 1.55 4.30
Zn 2.26 -0.01 5.61

**Dog cut from germanium, Ge56H68, heated, 1.5 ps at each temperature**

temperature (K)	bonds left from before heating	pieces	outcome
300	100%	1	holds its shape
700	100%	1	holds its shape
1100	100%	1	holds its shape
1600	100%	1	holds its shape
2200	97%	1	holds its shape

**Dog cut from gold, Au56**

Root-mean-square spreads of the atoms along three axes (Å): as cut 6.2 × 3.2 × 1.8, relaxed 3.8 × 2.6 × 2.1

Energy released: 25.8 eV, error not measured

As cut (Å):
Au (-12.11, -0.00, 4.05); Au (-10.10, -2.00, 4.02); Au (-10.13, -0.01, 2.01); Au (-10.13, 0.04, 6.07); Au (-8.06, -4.07, -4.06); Au (-8.15, -4.06, -0.03); Au (-8.09, -2.06, -6.06); Au (-8.11, -2.05, -2.01); Au (-8.07, -2.04, 2.02); Au (-8.09, 0.01, -4.05); Au (-8.08, 0.02, -0.00); Au (-8.08, 0.02, 4.10); Au (-8.09, 2.01, -6.07); Au (-8.09, 2.02, -2.03); Au (-6.08, -4.10, -2.00); Au (-6.04, -2.05, -4.07); Au (-6.11, -2.01, 0.00); Au (-6.09, 0.02, -6.08); Au (-6.06, 0.03, -2.03); Au (-6.04, 0.01, 2.06); Au (-6.06, 2.02, -4.04); Au (-6.02, 2.00, 0.01); Au (-4.07, -2.02, -2.02); Au (-4.06, -2.02, 2.02); Au (-4.05, -0.04, -0.01); Au (-2.00, -2.04, 0.00); Au (-2.01, 0.00, -1.99); Au (-2.03, 0.01, 2.01); Au (-2.03, 2.01, 0.00); Au (-0.04, -2.00, -1.99); Au (-0.00, -2.01, 2.03); Au (-0.04, -0.00, 0.00); Au (2.02, -2.04, 0.03); Au (1.98, 0.01, -2.01); Au (2.04, -0.02, 2.01); Au (2.02, 2.06, 0.04); Au (4.01, -4.07, -4.08); Au (4.03, -4.04, -0.02); Au (4.08, -2.04, -6.09); Au (4.07, -2.01, -2.01); Au (4.06, -2.01, 2.04); Au (4.00, 0.01, -4.06); Au (4.07, -0.00, -0.02); Au (4.08, 2.05, -6.07); Au (4.07, 2.00, -2.04); Au (6.07, -2.06, -4.02); Au (6.06, -2.01, -0.01); Au (6.08, -2.04, 4.03); Au (6.04, 0.01, -2.05); Au (6.03, 0.01, 2.00); Au (6.05, 1.99, -4.02); Au (6.05, 2.06, -0.01); Au (8.10, -2.04, 6.07); Au (8.08, -0.01, 4.00); Au (10.07, -2.02, 4.08); Au (10.12, 0.02, 6.09)

Relaxed (Å):
Au (-4.70, 1.63, 2.52); Au (-6.57, -0.42, 2.33); Au (-6.53, 1.55, 0.47); Au (-5.29, 0.28, 4.70); Au (-5.12, -5.27, -2.68); Au (-4.30, -4.31, -0.26); Au (-6.73, -3.63, -4.13); Au (-6.59, -3.36, -1.38); Au (-6.11, -2.96, 1.29); Au (-6.86, -1.17, -2.96); Au (-7.09, -0.94, -0.30); Au (-5.21, -2.24, 3.81); Au (-5.75, 1.02, -4.24); Au (-5.09, 0.49, -1.69); Au (-2.51, -4.54, -2.34); Au (-4.07, -3.15, -4.11); Au (-3.40, -1.86, -1.62); Au (-5.72, -1.43, -5.40); Au (-3.49, -0.42, -4.04); Au (-2.98, -0.64, 3.29); Au (-2.64, 1.55, -2.27); Au (-4.00, 2.36, 0.00); Au (-1.50, -2.35, -3.72); Au (-3.47, -3.15, 2.05); Au (-4.22, -0.67, 0.69); Au (-1.72, -3.38, 0.06); Au (-0.87, 0.25, -3.90); Au (-2.11, 1.63, 1.87); Au (-1.55, 3.24, -0.35); Au (0.05, -3.75, -2.01); Au (-0.95, -2.59, 2.64); Au (-1.67, -0.29, -0.20); Au (0.78, -4.00, 0.71); Au (-0.02, 2.43, -2.43); Au (-0.33, 0.08, 3.15); Au (1.03, 3.99, -0.41); Au (2.29, -2.64, -1.16); Au (3.13, -2.83, 1.40); Au (1.20, -1.85, -3.71); Au (0.72, -0.16, -1.58); Au (0.70, -1.25, 0.88); Au (1.68, 1.03, -4.02); Au (0.38, 1.52, 0.66); Au (3.28, -0.72, -5.22); Au (2.71, 2.77, -2.16); Au (3.55, -0.74, -2.55); Au (3.24, -0.37, 0.09); Au (1.56, -1.82, 3.52); Au (4.90, 1.40, -1.16); Au (2.28, 0.67, 2.51); Au (4.40, 1.45, -3.84); Au (3.01, 2.45, 0.55); Au (3.54, -3.59, 3.92); Au (5.01, 1.01, 1.61); Au (4.30, -1.13, 3.22); Au (6.44, 0.29, 3.66)

**Fish cut from silver chloride, Ag19Cl19**

Root-mean-square spreads of the atoms along three axes (Å): as cut 5.5 × 2.5 × 1.5, relaxed 4.0 × 2.2 × 1.8

Energy released: 13.7 eV, ±2%

**Ladder cut from silver chloride, Ag13Cl13**

Root-mean-square spreads of the atoms along three axes (Å): as cut 5.1 × 4.1 × 0.0, relaxed 2.9 × 2.6 × 1.4

Energy released: 13.2 eV, ±2%

As cut (Å):
Cl (-5.40, 0.02, 2.69); Ag (-5.40, -0.04, 5.40); Cl (-5.40, 0.02, 8.06); Ag (-5.42, -0.00, 10.79); Cl (-5.41, -0.03, 13.49); Ag (-5.42, 0.02, 16.21); Ag (-2.69, 0.01, 2.71); Ag (-2.72, -0.04, 8.08); Ag (-2.70, -0.02, 13.50); Cl (0.01, 0.01, 2.71); Cl (0.01, 0.03, 8.08); Cl (-0.03, 0.02, 13.48); Cl (2.68, -0.03, -0.03); Ag (2.69, 0.01, 2.70); Cl (2.71, -0.02, 5.42); Ag (2.71, 0.00, 8.13); Cl (2.72, 0.02, 10.78); Ag (2.69, 0.01, 13.52); Cl (2.71, 0.02, 16.20); Ag (5.40, -0.00, 0.00); Cl (5.37, 0.02, 2.67); Ag (5.40, 0.01, 5.38); Cl (5.40, -0.01, 8.11); Ag (5.37, 0.00, 10.80); Cl (5.39, 0.00, 13.48); Ag (5.38, -0.03, 16.20)

Relaxed (Å):
Cl -4.46 -0.55 5.89
Ag -3.87 0.30 8.03
Cl -2.16 2.84 7.12
Ag -1.29 1.87 9.17
Cl -3.73 1.04 10.32
Ag -2.31 -0.71 11.06
Ag -2.46 0.41 5.07
Ag -0.00 1.92 6.51
Ag 0.34 -1.36 9.90
Cl -0.57 1.22 3.83
Cl -0.93 -0.84 7.70
Cl -0.99 -2.57 11.79
Cl 2.22 -2.45 4.99
Ag 0.85 -0.57 4.44
Cl 2.37 1.29 6.54
Ag 1.56 -1.31 7.24
Cl 0.24 1.23 10.99
Ag 0.96 -1.60 12.77
Cl 2.94 -0.80 13.73
Ag 4.20 -1.48 5.92
Cl 6.21 -0.68 6.84
Ag 4.95 0.49 8.48
Cl 2.84 -1.50 9.44
Ag 1.73 1.36 8.97
Cl 4.06 2.05 10.09
Ag 3.38 0.43 11.75

**Octopus cut from potassium bromide, K23Br23**

Root-mean-square spreads of the atoms along three axes (Å): as cut 5.4 × 5.0 × 2.6, relaxed 4.5 × 3.4 × 2.2

Energy released: 21.6 eV, ±2%